**Enthalpies of isomers, computed (gas phase, 298.15 K, ±0.2 kcal/mol)**

**C16H24ClFN2O3**

| isomer | ΔH relative to the lowest isomer listed (kcal/mol) |
| --- | --- |
| COC[C@](Cl)(CN)CO[C@H]1CC[C@@H](F)c2nc(CCO)ccc21 | 0.0 |
| COC[C@](Cl)(CN)CO[C@@H]1CC[C@H](F)c2nc(CCO)ccc21 | 0.5 |
| COC[C@](Cl)(CN)CO[C@@H]1CC[C@@H](F)c2nc(CCO)ccc21 | 1.6 |
| COC[C@](Cl)(CN)CO[C@H]1CC[C@H](F)c2nc(CCO)ccc21 | 2.4 |

**C7H13BrS2**

| isomer | ΔH relative to the lowest isomer listed (kcal/mol) |
| --- | --- |
| CS[C@H]1CCCC[C@H](Br)S1 | 0.0 |
| CS[C@H]1CCCC[C@@H](Br)S1 | 0.6 |

**C10H14O2**

| isomer | ΔH relative to the lowest isomer listed (kcal/mol) |
| --- | --- |
| C=C(CO/C=C\C1CC1)C(C)=O | 0.0 |
| C=C(CO/C=C/C1CC1)C(C)=O | 0.2 |